Calculated vibrations (isolated molecules, harmonic)

**CCC/C(=N/C)[N+](=O)[O-], C5H10N2O2**

Vibrational wavenumbers, cm⁻¹: 44, 58, 79, 106, 120, 226, 245, 283, 295, 308, 379, 483, 570, 646, 752, 795, 853, 883, 916, 994, 1064, 1111, 1119, 1134, 1167, 1211, 1272, 1313, 1342, 1392, 1400, 1422, 1448, 1474, 1485, 1500, 1509, 1516, 1522, 1595, 1777, 3039, 3040, 3041, 3057, 3079, 3114, 3121, 3125, 3127, 3144
Zero-point energy: 410.9 kJ/mol
Entropy at 298.15 K (vibrations below 60 cm^-1 counted as 60): 423.8 J/(mol K)
Rotational constants (GHz): 2.524, 1.060, 0.881

**CCC/C(=N\C)c1ccc(Cl)cc1, C11H14ClN**

Vibrational wavenumbers, cm⁻¹: 30, 52, 68, 106, 122, 146, 171, 219, 242, 265, 293, 323, 348, 384, 416, 472, 503, 512, 636, 646, 696, 735, 752, 789, 839, 857, 886, 913, 968, 978, 1002, 1032, 1062, 1083, 1096, 1118, 1121, 1124, 1133, 1164, 1198, 1249, 1298, 1312, 1326, 1326, 1344, 1386, 1418, 1427, 1433, 1488, 1500, 1507, 1508, 1521, 1524, 1534, 1612, 1640, 1685, 3014, 3035, 3039, 3059, 3072, 3078, 3101, 3112, 3118, 3130, 3199, 3205, 3216, 3220
Zero-point energy: 593.0 kJ/mol
Entropy at 298.15 K (vibrations below 60 cm^-1 counted as 60): 483.8 J/(mol K)
Rotational constants (GHz): 1.379, 0.322, 0.268

**CCC/C(=N\C)c1ccc(N)cc1, C11H16N2**

Vibrational wavenumbers, cm⁻¹: 31, 54, 80, 108, 123, 157, 185, 224, 244, 285, 295, 334, 339, 386, 393, 418, 479, 511, 583, 612, 648, 659, 728, 747, 771, 826, 840, 856, 885, 912, 956, 978, 996, 1031, 1062, 1081, 1088, 1105, 1123, 1127, 1146, 1163, 1200, 1250, 1298, 1309, 1326, 1330, 1347, 1359, 1386, 1417, 1432, 1465, 1488, 1500, 1507, 1508, 1520, 1527, 1558, 1625, 1653, 1669, 1683, 3009, 3033, 3039, 3060, 3071, 3072, 3100, 3111, 3116, 3123, 3171, 3171, 3200, 3213, 3570, 3674
Zero-point energy: 661.9 kJ/mol
Entropy at 298.15 K (vibrations below 60 cm^-1 counted as 60): 481.2 J/(mol K)
Rotational constants (GHz): 1.390, 0.437, 0.344

**CCC/C(C)=N\C, C6H13N**

Vibrational wavenumbers, cm⁻¹: 73, 79, 102, 159, 182, 246, 275, 289, 362, 408, 555, 590, 747, 812, 880, 913, 972, 1023, 1044, 1065, 1105, 1124, 1128, 1177, 1245, 1284, 1320, 1336, 1385, 1409, 1418, 1433, 1481, 1486, 1490, 1498, 1506, 1507, 1519, 1524, 1719, 3015, 3032, 3035, 3035, 3044, 3070, 3079, 3094, 3095, 3112, 3117, 3128, 3154
Zero-point energy: 477.8 kJ/mol
Entropy at 298.15 K (vibrations below 60 cm^-1 counted as 60): 391.6 J/(mol K)
Rotational constants (GHz): 3.529, 1.679, 1.244

**CCC/C(CC(C)=O)=N\C, C8H15NO**

Vibrational wavenumbers, cm⁻¹: 40, 53, 68, 79, 100, 111, 166, 187, 245, 256, 282, 349, 379, 420, 494, 542, 573, 703, 752, 799, 838, 887, 913, 920, 996, 1030, 1056, 1066, 1092, 1114, 1126, 1140, 1193, 1227, 1258, 1291, 1295, 1325, 1340, 1389, 1396, 1419, 1434, 1471, 1481, 1483, 1487, 1498, 1506, 1507, 1518, 1525, 1709, 1769, 3020, 3034, 3036, 3040, 3049, 3068, 3072, 3086, 3100, 3112, 3113, 3119, 3131, 3142, 3163
Zero-point energy: 577.6 kJ/mol
Entropy at 298.15 K (vibrations below 60 cm^-1 counted as 60): 467.3 J/(mol K)
Rotational constants (GHz): 1.658, 0.839, 0.619

**CCC/C(CCO)=N\C, C7H15NO**

Vibrational wavenumbers, cm⁻¹: 50, 65, 73, 108, 162, 185, 210, 247, 261, 298, 351, 393, 485, 582, 615, 645, 745, 792, 881, 885, 912, 946, 1042, 1056, 1064, 1091, 1111, 1115, 1126, 1146, 1222, 1232, 1261, 1276, 1314, 1333, 1385, 1401, 1406, 1419, 1436, 1450, 1468, 1487, 1497, 1505, 1508, 1510, 1518, 1525, 1713, 3012, 3017, 3024, 3035, 3037, 3045, 3058, 3070, 3090, 3096, 3098, 3113, 3120, 3131, 3711
Zero-point energy: 569.2 kJ/mol
Entropy at 298.15 K (vibrations below 60 cm^-1 counted as 60): 435.5 J/(mol K)
Rotational constants (GHz): 2.626, 0.856, 0.692